# Computed tautomers (gas phase, 298.15 K, ±0.5 kcal/mol)

{"tautomer_a": "O=P(O)(O)OC(CO)=C(O)O", "tautomer_b": "O=C(O)C(CO)OP(=O)(O)O", "delta_h_a_to_b_kcal_per_mol": -18.5, "delta_g_a_to_b_kcal_per_mol": -18.4, "b_at_equilibrium": ">99"}
{"tautomer_a": "O=P(O)(O)OCC(O)=C(O)O", "tautomer_b": "O=C(O)C(O)COP(=O)(O)O", "delta_h_a_to_b_kcal_per_mol": -19.1, "delta_g_a_to_b_kcal_per_mol": -20.1, "b_at_equilibrium": ">99"}
{"tautomer_a": "O=P(O)(O)OC=C(O)C(O)O", "tautomer_b": "O=C(O)C(O)COP(=O)(O)O", "delta_h_a_to_b_kcal_per_mol": -24.7, "delta_g_a_to_b_kcal_per_mol": -24.2, "b_at_equilibrium": ">99"}
{"tautomer_a": "O=C(COP(=O)(O)O)C(O)O", "tautomer_b": "O=C(O)C(O)COP(=O)(O)O", "delta_h_a_to_b_kcal_per_mol": -16.9, "delta_g_a_to_b_kcal_per_mol": -16.6, "b_at_equilibrium": ">99"}
{"tautomer_a": "O=P(O)(O)OC(C=C(O)O)CO", "tautomer_b": "O=C(O)CC(CO)OP(=O)(O)O", "delta_h_a_to_b_kcal_per_mol": -23.6, "delta_g_a_to_b_kcal_per_mol": -22.9, "b_at_equilibrium": ">99"}